## Bond lengths and angles of O=CC(=S)CC1CC1 (calculated, gas phase, atoms numbered as in the SMILES, hydrogens last)

bond: length (Å)
O1=C2: 1.208
C2-C3: 1.503
C3=S4: 1.622
C3-C5: 1.497
C5-C6: 1.514
C6-C7: 1.500
C7-C8: 1.504
C8-C6: 1.503

angle: value (degrees)
O1-C2-C3: 122.9
C2-C3-S4: 117.6
C2-C3-C5: 117.2
S4-C3-C5: 125.2
C3-C5-C6: 109.8
C5-C6-C7: 119.3
C5-C6-C8: 119.8
C7-C6-C8: 60.1
C6-C7-C8: 60.0
C7-C8-C6: 59.9